# Calculated electron affinities of radicals (gas phase, 298.15 K, ±0.02 eV)

radical: anion, electron affinity (eV)
CP(C)C[C](O)C#N: CP(C)C[C-](O)C#N, 1.228
CP(C)CC([O])C#N: CP(C)CC([O-])C#N, 3.106
COCC#C[CH]C#N: COCC#C[CH-]C#N, 2.209